## Calculated isomers (isolated molecules, 298.15 K)

### C11H11NO4 (±0.011 eV)

isomer	ΔH relative to the lowest isomer listed (eV)
O=C(O)CC(=O)O/N=C\Cc1ccccc1	0.033
O=C(O)CC(=O)O/N=C/Cc1ccccc1	0.000

### C7H8F3N2OP (±0.03 eV)

isomer	ΔH relative to the lowest isomer listed (eV)
CP(C)c1nnccc1OC(F)(F)F	1.317
CP(C)c1ccnc(OC(F)(F)F)n1	0.069
C[P@@](CC(F)(F)F)c1nccnc1O	0.000

### C10H17NO2 (±0.01 eV)

isomer	ΔH relative to the lowest isomer listed (eV)
COC[C@@H]1CCC=C[C@@H]1NC(C)=O	0.014
COC[C@@H]1CCC=C[C@H]1NC(C)=O	0.000

### C12H12N6O3 (±0.04 eV)

isomer	ΔH relative to the lowest isomer listed (eV)
N#Cc1nnc(OCC/N=N/[C@@H]2CCc3conc3C2)o1	2.726
NC[C@@]1(/N=N/c2nnon2)Cc2ccccc2[C@H]1C(=O)O	1.886
CC(=O)Nc1cnc(Nc2cc(N)c(NO)c(C#N)c2)o1	0.000

### C12H13ClO (±0.01 eV)

isomer	ΔH relative to the lowest isomer listed (eV)
CCCC(=O)/C=C\c1ccc(Cl)cc1	0.182
CCCC(=O)/C=C/c1ccc(Cl)cc1	0.000

### C14H22F3N3O (±0.013 eV)

isomer	ΔH relative to the lowest isomer listed (eV)
C[C@@H]([C@@H]1CCCNC1)[C@H]1NCOC[C@@H](C#N)[C@@H]1C(F)(F)F	0.201
C[C@@H]([C@H]1CCCNC1)[C@@H]1NCOC[C@H](C#N)[C@@H]1C(F)(F)F	0.154
C[C@@H]([C@@H]1CCCNC1)[C@H]1NCOC[C@H](C#N)[C@@H]1C(F)(F)F	0.000